## Electron affinities of radicals (computed, isolated molecules, 298.15 K, machine-learned potential, ±1.8 kJ/mol)

radical: anion, electron affinity (kJ/mol)
[C]#CC1COOC1: [C-]#CC1COOC1, 316